# Proton affinities, calculated (gas phase, 298.15 K, from a machine-learned potential, ±0.6 kcal/mol)

## CN(C)C(=O)CC(=O)O

ion formed: atom; proton affinity (kcal/mol)
CN(C)C(=[OH+])CC(=O)O: O; 220.5

## CCN1CCC(OC(C)=O)CC1=O

CCN1CCC(OC(C)=O)CC1=[OH+]: O; 222.2
CCN1CCC(OC(C)=[OH+])CC1=O: O; 199.3
CCN1CCC([OH+]C(C)=O)CC1=O: O; 178.8

## CNS(=O)(=O)c1cccc(C(N)=O)c1

CNS(=O)(=O)c1cccc(C(N)=[OH+])c1: O; 208.3
CNS(=O)(=[OH+])c1cccc(C(N)=O)c1: O; 196.8